## Computed bond dissociation enthalpies (gas phase, 298.15 K, some bonds left out, from a machine-learned potential, ±0.5 kcal/mol)

### CCC1CCN(CC)C1

{"bond": "C-N", "radicals_formed": "CCC1CC[N]C1 + [CH2]C", "bond_dissociation_enthalpy_kcal_per_mol": 77.7}
{"bond": "C-C", "radicals_formed": "[CH2]N1CCC(CC)C1 + [CH3]", "bond_dissociation_enthalpy_kcal_per_mol": 81.5}
{"bond": "C-C", "radicals_formed": "[CH2]C + CCN1C[CH]CC1", "bond_dissociation_enthalpy_kcal_per_mol": 86.3}
{"bond": "C-C", "radicals_formed": "[CH3] + [CH2]C1CCN(CC)C1", "bond_dissociation_enthalpy_kcal_per_mol": 89.6}
{"bond": "C-H", "radicals_formed": "CCC1[CH]N(CC)CC1 + [H]", "bond_dissociation_enthalpy_kcal_per_mol": 90.7}
{"bond": "C-H", "radicals_formed": "CCC1C[CH]N(CC)C1 + [H]", "bond_dissociation_enthalpy_kcal_per_mol": 90.7}
{"bond": "C-H", "radicals_formed": "C[CH]N1CCC(CC)C1 + [H]", "bond_dissociation_enthalpy_kcal_per_mol": 92.0}
{"bond": "C-H", "radicals_formed": "CC[C]1CCN(CC)C1 + [H]", "bond_dissociation_enthalpy_kcal_per_mol": 95.9}
{"bond": "C-H", "radicals_formed": "CCC1[CH]CN(CC)C1 + [H]", "bond_dissociation_enthalpy_kcal_per_mol": 97.6}
{"bond": "C-H", "radicals_formed": "C[CH]C1CCN(CC)C1 + [H]", "bond_dissociation_enthalpy_kcal_per_mol": 98.8}
{"bond": "C-H", "radicals_formed": "[CH2]CC1CCN(CC)C1 + [H]", "bond_dissociation_enthalpy_kcal_per_mol": 101.3}
{"bond": "C-H", "radicals_formed": "[CH2]CN1CCC(CC)C1 + [H]", "bond_dissociation_enthalpy_kcal_per_mol": 101.4}

### CCC1CCN(CN)C1

{"bond": "C-N", "radicals_formed": "CCC1CC[N]C1 + [CH2]N", "bond_dissociation_enthalpy_kcal_per_mol": 73.7}
{"bond": "C-N", "radicals_formed": "[CH2]N1CCC(CC)C1 + [NH2]", "bond_dissociation_enthalpy_kcal_per_mol": 80.1}
{"bond": "C-C", "radicals_formed": "[CH2]C + NCN1C[CH]CC1", "bond_dissociation_enthalpy_kcal_per_mol": 86.3}
{"bond": "C-C", "radicals_formed": "[CH3] + [CH2]C1CCN(CN)C1", "bond_dissociation_enthalpy_kcal_per_mol": 89.6}
{"bond": "C-H", "radicals_formed": "CCC1[CH]N(CN)CC1 + [H]", "bond_dissociation_enthalpy_kcal_per_mol": 90.6}
{"bond": "C-H", "radicals_formed": "CCC1C[CH]N(CN)C1 + [H]", "bond_dissociation_enthalpy_kcal_per_mol": 90.7}
{"bond": "C-H", "radicals_formed": "CCC1CCN([CH]N)C1 + [H]", "bond_dissociation_enthalpy_kcal_per_mol": 92.1}
{"bond": "C-H", "radicals_formed": "CC[C]1CCN(CN)C1 + [H]", "bond_dissociation_enthalpy_kcal_per_mol": 96.2}
{"bond": "C-H", "radicals_formed": "CCC1[CH]CN(CN)C1 + [H]", "bond_dissociation_enthalpy_kcal_per_mol": 97.6}
{"bond": "C-H", "radicals_formed": "C[CH]C1CCN(CN)C1 + [H]", "bond_dissociation_enthalpy_kcal_per_mol": 98.8}
{"bond": "N-H", "radicals_formed": "CCC1CCN(C[NH])C1 + [H]", "bond_dissociation_enthalpy_kcal_per_mol": 101.2}
{"bond": "C-H", "radicals_formed": "[CH2]CC1CCN(CN)C1 + [H]", "bond_dissociation_enthalpy_kcal_per_mol": 101.3}

### CCC1CCN(Cl)C1

{"bond": "Cl-N", "radicals_formed": "CCC1CC[N]C1 + [Cl]", "bond_dissociation_enthalpy_kcal_per_mol": 55.8}
{"bond": "C-C", "radicals_formed": "[CH2]C + ClN1C[CH]CC1", "bond_dissociation_enthalpy_kcal_per_mol": 86.9}
{"bond": "C-C", "radicals_formed": "[CH3] + [CH2]C1CCN(Cl)C1", "bond_dissociation_enthalpy_kcal_per_mol": 89.9}
{"bond": "C-H", "radicals_formed": "CC[C]1CCN(Cl)C1 + [H]", "bond_dissociation_enthalpy_kcal_per_mol": 96.3}
{"bond": "C-H", "radicals_formed": "CCC1[CH]CN(Cl)C1 + [H]", "bond_dissociation_enthalpy_kcal_per_mol": 98.1}
{"bond": "C-H", "radicals_formed": "C[CH]C1CCN(Cl)C1 + [H]", "bond_dissociation_enthalpy_kcal_per_mol": 99.1}
{"bond": "C-H", "radicals_formed": "[CH2]CC1CCN(Cl)C1 + [H]", "bond_dissociation_enthalpy_kcal_per_mol": 101.4}

### CCC1CCN(F)C1

{"bond": "F-N", "radicals_formed": "CCC1CC[N]C1 + [F]", "bond_dissociation_enthalpy_kcal_per_mol": 69.0}
{"bond": "C-C", "radicals_formed": "[CH2]C + FN1C[CH]CC1", "bond_dissociation_enthalpy_kcal_per_mol": 86.5}
{"bond": "C-C", "radicals_formed": "[CH3] + [CH2]C1CCN(F)C1", "bond_dissociation_enthalpy_kcal_per_mol": 89.4}
{"bond": "C-H", "radicals_formed": "CC[C]1CCN(F)C1 + [H]", "bond_dissociation_enthalpy_kcal_per_mol": 96.3}
{"bond": "C-H", "radicals_formed": "CCC1[CH]CN(F)C1 + [H]", "bond_dissociation_enthalpy_kcal_per_mol": 98.2}
{"bond": "C-H", "radicals_formed": "C[CH]C1CCN(F)C1 + [H]", "bond_dissociation_enthalpy_kcal_per_mol": 98.7}
{"bond": "C-H", "radicals_formed": "[CH2]CC1CCN(F)C1 + [H]", "bond_dissociation_enthalpy_kcal_per_mol": 101.3}

### CCC1CCN(N)C1

{"bond": "N-N", "radicals_formed": "CCC1CC[N]C1 + [NH2]", "bond_dissociation_enthalpy_kcal_per_mol": 60.5}
{"bond": "N-H", "radicals_formed": "CCC1CCN([NH])C1 + [H]", "bond_dissociation_enthalpy_kcal_per_mol": 80.1}
{"bond": "C-C", "radicals_formed": "[CH2]C + NN1C[CH]CC1", "bond_dissociation_enthalpy_kcal_per_mol": 86.5}
{"bond": "C-C", "radicals_formed": "[CH3] + [CH2]C1CCN(N)C1", "bond_dissociation_enthalpy_kcal_per_mol": 89.7}
{"bond": "C-H", "radicals_formed": "CCC1[CH]N(N)CC1 + [H]", "bond_dissociation_enthalpy_kcal_per_mol": 91.3}
{"bond": "C-H", "radicals_formed": "CCC1C[CH]N(N)C1 + [H]", "bond_dissociation_enthalpy_kcal_per_mol": 91.6}
{"bond": "C-H", "radicals_formed": "CC[C]1CCN(N)C1 + [H]", "bond_dissociation_enthalpy_kcal_per_mol": 96.1}
{"bond": "C-H", "radicals_formed": "CCC1[CH]CN(N)C1 + [H]", "bond_dissociation_enthalpy_kcal_per_mol": 97.8}
{"bond": "C-H", "radicals_formed": "C[CH]C1CCN(N)C1 + [H]", "bond_dissociation_enthalpy_kcal_per_mol": 99.2}
{"bond": "C-H", "radicals_formed": "[CH2]CC1CCN(N)C1 + [H]", "bond_dissociation_enthalpy_kcal_per_mol": 101.6}

### CCC1CCN(NC(C)=O)C1

{"bond": "N-N", "radicals_formed": "CCC1CC[N]C1 + CC([NH])=O", "bond_dissociation_enthalpy_kcal_per_mol": 68.9}
{"bond": "C-N", "radicals_formed": "CCC1CCN([NH])C1 + C[C]=O", "bond_dissociation_enthalpy_kcal_per_mol": 74.9}
{"bond": "N-H", "radicals_formed": "CCC1CCN([N]C(C)=O)C1 + [H]", "bond_dissociation_enthalpy_kcal_per_mol": 79.9}
{"bond": "C-C", "radicals_formed": "[CH2]C + CC(=O)NN1C[CH]CC1", "bond_dissociation_enthalpy_kcal_per_mol": 86.4}
{"bond": "C-C", "radicals_formed": "CCC1CCN(N[C]=O)C1 + [CH3]", "bond_dissociation_enthalpy_kcal_per_mol": 87.3}
{"bond": "C-C", "radicals_formed": "[CH3] + [CH2]C1CCN(NC(C)=O)C1", "bond_dissociation_enthalpy_kcal_per_mol": 89.4}
{"bond": "C-H", "radicals_formed": "CCC1C[CH]N(NC(C)=O)C1 + [H]", "bond_dissociation_enthalpy_kcal_per_mol": 92.1}
{"bond": "C-H", "radicals_formed": "CCC1[CH]N(NC(C)=O)CC1 + [H]", "bond_dissociation_enthalpy_kcal_per_mol": 92.2}
{"bond": "C-H", "radicals_formed": "CC[C]1CCN(NC(C)=O)C1 + [H]", "bond_dissociation_enthalpy_kcal_per_mol": 95.9}
{"bond": "C-H", "radicals_formed": "CCC1[CH]CN(NC(C)=O)C1 + [H]", "bond_dissociation_enthalpy_kcal_per_mol": 97.6}
{"bond": "C-H", "radicals_formed": "[CH2]C(=O)NN1CCC(CC)C1 + [H]", "bond_dissociation_enthalpy_kcal_per_mol": 98.1}
{"bond": "C-H", "radicals_formed": "C[CH]C1CCN(NC(C)=O)C1 + [H]", "bond_dissociation_enthalpy_kcal_per_mol": 99.0}
{"bond": "C-H", "radicals_formed": "[CH2]CC1CCN(NC(C)=O)C1 + [H]", "bond_dissociation_enthalpy_kcal_per_mol": 101.3}

### CCC1CCN(OC(C)=O)C1

{"bond": "N-O", "radicals_formed": "CCC1CC[N]C1 + CC([O])=O", "bond_dissociation_enthalpy_kcal_per_mol": 51.1}
{"bond": "C-O", "radicals_formed": "CCC1CCN([O])C1 + C[C]=O", "bond_dissociation_enthalpy_kcal_per_mol": 64.0}
{"bond": "C-C", "radicals_formed": "[CH2]C + CC(=O)ON1C[CH]CC1", "bond_dissociation_enthalpy_kcal_per_mol": 86.6}
{"bond": "C-C", "radicals_formed": "[CH3] + [CH2]C1CCN(OC(C)=O)C1", "bond_dissociation_enthalpy_kcal_per_mol": 89.8}
{"bond": "C-C", "radicals_formed": "CCC1CCN(O[C]=O)C1 + [CH3]", "bond_dissociation_enthalpy_kcal_per_mol": 91.5}
{"bond": "C-H", "radicals_formed": "CCC1[CH]N(OC(C)=O)CC1 + [H]", "bond_dissociation_enthalpy_kcal_per_mol": 92.4}
{"bond": "C-H", "radicals_formed": "CCC1C[CH]N(OC(C)=O)C1 + [H]", "bond_dissociation_enthalpy_kcal_per_mol": 92.5}
{"bond": "C-H", "radicals_formed": "CC[C]1CCN(OC(C)=O)C1 + [H]", "bond_dissociation_enthalpy_kcal_per_mol": 96.3}
{"bond": "C-H", "radicals_formed": "CCC1[CH]CN(OC(C)=O)C1 + [H]", "bond_dissociation_enthalpy_kcal_per_mol": 97.9}
{"bond": "C-H", "radicals_formed": "[CH2]C(=O)ON1CCC(CC)C1 + [H]", "bond_dissociation_enthalpy_kcal_per_mol": 98.4}
{"bond": "C-H", "radicals_formed": "C[CH]C1CCN(OC(C)=O)C1 + [H]", "bond_dissociation_enthalpy_kcal_per_mol": 99.1}
{"bond": "C-H", "radicals_formed": "[CH2]CC1CCN(OC(C)=O)C1 + [H]", "bond_dissociation_enthalpy_kcal_per_mol": 101.3}

### CCC1CCN(OC)C1

{"bond": "C-O", "radicals_formed": "CCC1CCN([O])C1 + [CH3]", "bond_dissociation_enthalpy_kcal_per_mol": 51.5}
{"bond": "N-O", "radicals_formed": "CCC1CC[N]C1 + C[O]", "bond_dissociation_enthalpy_kcal_per_mol": 51.6}
{"bond": "C-C", "radicals_formed": "[CH2]C + CON1C[CH]CC1", "bond_dissociation_enthalpy_kcal_per_mol": 86.5}
{"bond": "C-C", "radicals_formed": "[CH3] + [CH2]C1CCN(OC)C1", "bond_dissociation_enthalpy_kcal_per_mol": 89.9}
{"bond": "C-H", "radicals_formed": "CCC1C[CH]N(OC)C1 + [H]", "bond_dissociation_enthalpy_kcal_per_mol": 93.1}
{"bond": "C-H", "radicals_formed": "CCC1[CH]N(OC)CC1 + [H]", "bond_dissociation_enthalpy_kcal_per_mol": 93.2}
{"bond": "C-H", "radicals_formed": "[CH2]ON1CCC(CC)C1 + [H]", "bond_dissociation_enthalpy_kcal_per_mol": 96.2}
{"bond": "C-H", "radicals_formed": "CC[C]1CCN(OC)C1 + [H]", "bond_dissociation_enthalpy_kcal_per_mol": 96.3}
{"bond": "C-H", "radicals_formed": "CCC1[CH]CN(OC)C1 + [H]", "bond_dissociation_enthalpy_kcal_per_mol": 98.0}
{"bond": "C-H", "radicals_formed": "C[CH]C1CCN(OC)C1 + [H]", "bond_dissociation_enthalpy_kcal_per_mol": 98.6}
{"bond": "C-H", "radicals_formed": "[CH2]CC1CCN(OC)C1 + [H]", "bond_dissociation_enthalpy_kcal_per_mol": 101.5}